Conformers, calculated (gas phase, atoms numbered as in the SMILES, hydrogens last, from a machine-learned potential, ±0.004 eV)

O=C(O[C@H]1CC[C@@H]2CCC[C@H]2C1)c1ccc(O)cc1

conformer: shape | relative energy (eV)
1: O1-C2-O3-C4 -1°; C2-O3-C4-C5 156°; O1-C2-C13-C14 0°; C15-C16-O17-H37 1°; O3 on C4 equatorial; C8 on C7 equatorial; C10 on C11 equatorial | 0.000
2: O1-C2-O3-C4 1°; C2-O3-C4-C5 82°; O1-C2-C13-C14 -180°; C15-C16-O17-H37 0°; O3 on C4 equatorial; C8 on C7 equatorial; C10 on C11 equatorial | 0.002
3: O1-C2-O3-C4 0°; C2-O3-C4-C5 -65°; O1-C2-C13-C14 1°; C15-C16-O17-H37 180°; O3 on C4 equatorial; C8 on C7 equatorial; C10 on C11 equatorial | 0.117

O=C(O[C@H]1CC[C@@H]2CCC[C@@H]2C1)c1ccc(O)cc1

1: O1-C2-O3-C4 0°; C2-O3-C4-C5 83°; O1-C2-C13-C14 0°; C15-C16-O17-H37 0°; O3 on C4 equatorial; C8 on C7 equatorial; C10 on C11 axial | 0.000
2: O1-C2-O3-C4 0°; C2-O3-C4-C5 156°; O1-C2-C13-C14 0°; C15-C16-O17-H37 0°; O3 on C4 equatorial; C8 on C7 equatorial; C10 on C11 axial | 0.001
3: O1-C2-O3-C4 -2°; C2-O3-C4-C5 157°; O1-C2-C13-C14 180°; C15-C16-O17-H37 0°; O3 on C4 equatorial; C8 on C7 equatorial; C10 on C11 axial | 0.004

C#CCSSCOC(F)(F)F

1: C2-C3-S4-S5 177°; C3-S4-S5-C6 86°; S4-S5-C6-O7 -74°; S5-C6-O7-C8 -95°; C6-O7-C8-F9 176° | 0.000
2: C2-C3-S4-S5 -177°; C3-S4-S5-C6 -86°; S4-S5-C6-O7 74°; S5-C6-O7-C8 -180°; C6-O7-C8-F9 -60° | 0.000
3: C2-C3-S4-S5 64°; C3-S4-S5-C6 87°; S4-S5-C6-O7 -73°; S5-C6-O7-C8 180°; C6-O7-C8-F9 -60° | 0.006
4: C2-C3-S4-S5 66°; C3-S4-S5-C6 -92°; S4-S5-C6-O7 -80°; S5-C6-O7-C8 -93°; C6-O7-C8-F9 55° | 0.009
5: C2-C3-S4-S5 -97°; C3-S4-S5-C6 85°; S4-S5-C6-O7 -80°; S5-C6-O7-C8 171°; C6-O7-C8-F9 59° | 0.033

ClCO[SiH2]Oc1ccccc1

1: Cl1-C2-O3-Si4 -84°; C2-O3-Si4-O5 68°; O3-Si4-O5-C6 70°; Si4-O5-C6-C7 151° | 0.000
2: Cl1-C2-O3-Si4 -73°; C2-O3-Si4-O5 97°; O3-Si4-O5-C6 -76°; Si4-O5-C6-C7 120° | 0.022
3: Cl1-C2-O3-Si4 -67°; C2-O3-Si4-O5 -47°; O3-Si4-O5-C6 163°; Si4-O5-C6-C7 -153° | 0.038
4: Cl1-C2-O3-Si4 -76°; C2-O3-Si4-O5 159°; O3-Si4-O5-C6 -71°; Si4-O5-C6-C7 -162° | 0.065
5: Cl1-C2-O3-Si4 -175°; C2-O3-Si4-O5 -53°; O3-Si4-O5-C6 -60°; Si4-O5-C6-C7 3° | 0.078

COCc1ccc(N)s1

1: C1-O2-C3-C4 64°; O2-C3-C4-C5 -119°; C6-C7-N8-H17 -140° | 0.000
2: C1-O2-C3-C4 -178°; O2-C3-C4-C5 -117°; C6-C7-N8-H17 19° | 0.046
3: C1-O2-C3-C4 -65°; O2-C3-C4-C5 -71°; C6-C7-N8-H17 -140° | 0.051

CC(=O)[C@H](CC1CC1)N=O

1: C1-C2-C4-C5 95°; C2-C4-C5-C6 174°; C4-C5-C6-C7 -149°; C2-C4-N9-O10 -129° | 0.000
2: C1-C2-C4-C5 107°; C2-C4-C5-C6 -59°; C4-C5-C6-C7 155°; C2-C4-N9-O10 -131° | 0.001
3: C1-C2-C4-C5 -155°; C2-C4-C5-C6 76°; C4-C5-C6-C7 -157°; C2-C4-N9-O10 115° | 0.011
4: C1-C2-C4-C5 -160°; C2-C4-C5-C6 70°; C4-C5-C6-C7 81°; C2-C4-N9-O10 -92° | 0.012
5: C1-C2-C4-C5 82°; C2-C4-C5-C6 65°; C4-C5-C6-C7 152°; C2-C4-N9-O10 -138° | 0.016